# Bond strengths (computed, gas phase, 298.15 K, ±0.5 kcal/mol)

## N#CCC1=CCC1

bond	radicals formed	bond dissociation enthalpy (kcal/mol)
C-H	N#CCC1=[C]CC1 + hydrogen atom, [H]	112.1
C-C	[C]#N + [CH2]C1=CCC1	104.9
C-C	[CH2]C#N + [C]1=CCC1	96.3
C-H	N#CCC1=C[CH]C1 + hydrogen atom, [H]	91.8
C-H	N#CCC1=CC[CH]1 + hydrogen atom, [H]	91.6
C-H	N#C[CH]C1=CCC1 + hydrogen atom, [H]	79.9

## N#CCC1C=C(C(F)F)C1

bond	radicals formed	bond dissociation enthalpy (kcal/mol)
C-C	[C]#N + [CH2]C1C=C(C(F)F)C1	120.1
C-H	N#CCC1[C]=C(C(F)F)C1 + hydrogen atom, [H]	112.8
C-C	N#CCC1C=[C]C1 + F[CH]F	106.3
C-F	N#CCC1C=C([CH]F)C1 + fluorine atom, [F]	104.8
C-H	N#CCC1[CH]C(C(F)F)=C1 + hydrogen atom, [H]	93.0
C-H	N#C[CH]C1C=C(C(F)F)C1 + hydrogen atom, [H]	92.9
C-H	N#CC[C]1C=C(C(F)F)C1 + hydrogen atom, [H]	90.5
C-H	N#CCC1C=C([C](F)F)C1 + hydrogen atom, [H]	90.5
C-C	[CH2]C#N + FC(F)C1=C[CH]C1	74.5

## N#Cc1ccc(C2C=C(Cl)C2)cc1

bond	radicals formed	bond dissociation enthalpy (kcal/mol)
C-C	[C]#N + ClC1=CC(c2cc[c]cc2)C1	134.2
C-H	N#Cc1ccc(C2[C]=C(Cl)C2)cc1 + hydrogen atom, [H]	114.6
C-H	N#Cc1[c]cc(C2C=C(Cl)C2)cc1 + hydrogen atom, [H]	114.4
C-H	N#Cc1c[c]c(C2C=C(Cl)C2)cc1 + hydrogen atom, [H]	113.4
C-Cl	N#Cc1ccc(C2C=[C]C2)cc1 + chlorine atom, [Cl]	98.8
C-C	N#Cc1cc[c]cc1 + ClC1=C[CH]C1	95.8
C-H	N#Cc1ccc(C2[CH]C(Cl)=C2)cc1 + hydrogen atom, [H]	92.2
C-H	N#Cc1ccc([C]2C=C(Cl)C2)cc1 + hydrogen atom, [H]	81.1